Enthalpies of isomers, computed (gas phase, 298.15 K)

**C16H23N3O2S2 (±1.4 kJ/mol)**

| isomer | enthalpy above the lowest of these (kJ/mol) |
| --- | --- |
| CCOc1c(S)cccc1NC(=O)N[C@]12CCSC[C@@H]1CNC2 | 0 |
| CCOc1c(S)cccc1NC(=O)N[C@]12CCSC[C@H]1CNC2 | 3 |

**C7H8BNO2 (±2 kJ/mol)**

| isomer | enthalpy above the lowest of these (kJ/mol) |
| --- | --- |
| C=Cc1cccnc1B(O)O | 0 |
| OB(O)/C=C/c1ccncc1 | 4 |
| O=C(O)CBc1ccncc1 | 248 |
| CBc1ccc([N+](=O)[O-])cc1 | 529 |
| BCc1ccc([N+](=O)[O-])cc1 | 587 |

**C6H15O5PS (±2 kJ/mol)**

| isomer | enthalpy above the lowest of these (kJ/mol) |
| --- | --- |
| COP(=O)(OC)OC[C@H](O)CSC | 0 |
| COP(=O)(CCCS(C)(=O)=O)OC | 65 |

**C11H19NOS (±1 kJ/mol)**

| isomer | enthalpy above the lowest of these (kJ/mol) |
| --- | --- |
| C1CC[C@H]2S[C@H]3CNCO[C@@H]3C[C@H]2C1 | 0 |
| C1CC[C@H]2S[C@@H]3CNCO[C@H]3C[C@H]2C1 | 6 |
| C1CC[C@H]2S[C@@H]3CNCO[C@H]3C[C@@H]2C1 | 7 |
| C1CC[C@H]2S[C@H]3CNCO[C@H]3C[C@H]2C1 | 13 |